Enthalpies of isomers (calculated, isolated molecules, 298.15 K, ±0.3 kcal/mol):

**C15H23N5O**

| isomer | enthalpy above the lowest of these (kcal/mol) |
| --- | --- |
| O=C(Nc1ncncn1)N[C@H]1CCC[C@@H]2CCCC[C@H]2C1 | 4.7 |
| O=C(Nc1ncncn1)N[C@H]1CCC[C@@H]2CCCC[C@@H]2C1 | 3.7 |
| O=C(Nc1ncncn1)N[C@H]1CCC[C@H]2CCCC[C@H]2C1 | 0.4 |
| O=C(Nc1ncncn1)N[C@H]1CCC[C@H]2CCCC[C@@H]2C1 | 0.0 |

**C8H13NO2**

| isomer | enthalpy above the lowest of these (kcal/mol) |
| --- | --- |
| COC[C@H]1C[C@H]1/C=C/C(N)=O | 1.3 |
| COC[C@H]1C[C@H]1/C=C\C(N)=O | 1.0 |
| COC[C@H]1C[C@@H]1/C=C\C(N)=O | 0.4 |
| COC[C@H]1C[C@@H]1/C=C/C(N)=O | 0.0 |